Conformers of CN(C)c1c(CO)cccc1-c1ccccc1, computed (isolated molecules, atoms numbered as in the SMILES, hydrogens last, ±0.4 kJ/mol)

conformer  shape                                                                         relative energy (kJ/mol)
1          C1-N2-C4-C5 137°; C4-C5-C6-O7 -54°; C5-C6-O7-H26 53°; C10-C11-C12-C13 108°    0.00
2          C1-N2-C4-C5 76°; C4-C5-C6-O7 155°; C5-C6-O7-H26 -62°; C10-C11-C12-C13 62°     7.90
3          C1-N2-C4-C5 135°; C4-C5-C6-O7 -175°; C5-C6-O7-H26 178°; C10-C11-C12-C13 111°  10.78
4          C1-N2-C4-C5 133°; C4-C5-C6-O7 178°; C5-C6-O7-H26 -71°; C10-C11-C12-C13 112°   11.18